## Bonds broken and formed (computed, gas phase, 298.15 K, bond dissociation enthalpies in kcal/mol, ±0.6 kcal/mol)

CC(=O)OC1COC(Cc2ccccc2)C1 + hydrogen, [H][H] -> CC(=O)OC1CCOC1 + toluene, Cc1ccccc1; broken C-C in CC(=O)OC1COC(Cc2ccccc2)C1 75.7, H-H in hydrogen, [H][H] 104.1; formed C-H in CC(=O)OC1CCOC1 94.1, C-H in toluene, Cc1ccccc1 89.5; ΔH 179.8 - 183.6 = -3.8 kcal/mol